Calculated bond dissociation enthalpy by substituent (gas phase, 298.15 K, ±0.6 kcal/mol):

substituent	molecule	product	bond dissociation enthalpy (kcal/mol)
tert-butyl	CC(C)(C)CNC(=O)c1ccccc1	CC(C)(C)CNC(=O)c1c[c]ccc1 + [H]	112.7
cyclopropyl	O=C(NCC1CC1)c1ccccc1	O=C(NCC1CC1)c1c[c]ccc1 + [H]	112.7
dimethylamino	CN(C)CNC(=O)c1ccccc1	CN(C)CNC(=O)c1c[c]ccc1 + [H]	112.8
benzyl	O=C(NCCc1ccccc1)c1ccccc1	O=C(NCCc1ccccc1)c1c[c]ccc1 + [H]	112.8
methoxycarbonyl	COC(=O)CNC(=O)c1ccccc1	COC(=O)CNC(=O)c1c[c]ccc1 + [H]	112.8
methylthio	CSCNC(=O)c1ccccc1	CSCNC(=O)c1c[c]ccc1 + [H]	112.8
ethynyl	C#CCNC(=O)c1ccccc1	C#CCNC(=O)c1c[c]ccc1 + [H]	112.8
amino	NCNC(=O)c1ccccc1	NCNC(=O)c1c[c]ccc1 + [H]	112.8
mercapto	O=C(NCS)c1ccccc1	O=C(NCS)c1c[c]ccc1 + [H]	112.9
acetamido	CC(=O)NCNC(=O)c1ccccc1	CC(=O)NCNC(=O)c1c[c]ccc1 + [H]	112.9
fluoro	O=C(NCF)c1ccccc1	O=C(NCF)c1c[c]ccc1 + [H]	113.0
methylsulfonyl	CS(=O)(=O)CNC(=O)c1ccccc1	CS(=O)(=O)CNC(=O)c1c[c]ccc1 + [H]	113.1